**Electron affinities of radicals, computed (isolated molecules, 298.15 K, ±2 kJ/mol)**

radical	anion	electron affinity (kJ/mol)
CC(C)(C)C1C[CH]C(=O)C(C#N)C1	CC(C)(C)C1C[CH-]C(=O)C(C#N)C1	216
CC(C)(C)C1CCC(=O)[C](C#N)C1	CC(C)(C)C1CCC(=O)[C-](C#N)C1	252
CC(C)(C)C1CCC(=O)[C](C(=O)O)C1	CC(C)(C)C1CCC(=O)[C-](C(=O)O)C1	292
CC(C)(C)C1CCC(=O)C(C([O])=O)C1	CC(C)(C)C1CCC(=O)C(C(=O)[O-])C1	376
CC(C)(C)C1C[CH]C(=O)C(C(F)(F)F)C1	CC(C)(C)C1C[CH-]C(=O)C(C(F)(F)F)C1	196
CC(C)(C)C1CCC(=O)[C](C(F)(F)F)C1	CC(C)(C)C1CCC(=O)[C-](C(F)(F)F)C1	236
CC(C)(C)C1C[CH]C(=O)C(C(N)=O)C1	CC(C)(C)C1C[CH-]C(=O)C(C(N)=O)C1	214
CC(C)(C)C1CCC(=O)[C](C(N)=O)C1	CC(C)(C)C1CCC(=O)[C-](C(N)=O)C1	251
CC(C)(C)C1CCC(=O)C(C([NH])=O)C1	CC(C)(C)C1CCC(=O)C(C([NH-])=O)C1	310
CC(C)(C)C1C[CH]C(=O)C(C=O)C1	CC(C)(C)C1C[CH-]C(=O)C(C=O)C1	199
CC(C)(C)C1CCC(=O)[C](C=O)C1	CC(C)(C)C1CCC(=O)[C-](C=O)C1	258
CC(C)(C)C1C[CH]C(=O)C(CN)C1	CC(C)(C)C1C[CH-]C(=O)C(CN)C1	179
CC(C)(C)C1CCC(=O)[C](CN)C1	CC(C)(C)C1CCC(=O)[C-](CN)C1	172
CC(C)(C)C1CCC(=O)C(C[NH])C1	CC(C)(C)C1CCC(=O)C(C[NH-])C1	115